Enthalpies of isomers of C7H10FNO, computed (isolated molecules, 298.15 K, ±0.8 kJ/mol)

isomer: ΔH relative to the lowest isomer listed (kJ/mol)
CC(=O)N/C=C(\F)C1CC1: 0
CC(=O)N/C=C(/F)C1CC1: 13